# Tautomers, calculated (gas phase, 298.15 K, machine-learned potential, ±1.7 kJ/mol)

| tautomer A | tautomer B | ΔH (A to B) (kJ/mol) | ΔG (A to B) (kJ/mol) |
| --- | --- | --- | --- |
| N#CCCC(=O)C=CO | N#CCC=C(O)CC=O | 56.0 | 54.0 |
| N#CCCC(=O)C=CO | N#CCC=C(O)C=CO | 70.2 | 71.0 |
| N#CCCC(=O)C=CO | N#CCCC(=O)CC=O | 20.1 | 15.2 |
| N#CCCC(=O)C=CO | N#CCCC(O)=CC=O | 6.5 | 7.2 |